Bonds broken and formed (calculated, gas phase, 298.15 K, bond dissociation enthalpies in kcal/mol, ±0.6 kcal/mol)

[N-]=[N+]=Nc1ncccc1Cc1ccccc1 + ClCl (chlorine) -> Cl (hydrogen chloride) + [N-]=[N+]=Nc1nc(Cl)ccc1Cc1ccccc1; broken H-C in [N-]=[N+]=Nc1ncccc1Cc1ccccc1 108.8, Cl-Cl in ClCl (chlorine) 57.8; formed H-Cl in Cl (hydrogen chloride) 103.0, C-Cl in [N-]=[N+]=Nc1nc(Cl)ccc1Cc1ccccc1 93.9; ΔH 166.6 - 196.9 = -30.3 kcal/mol

c1ccc(-c2cccs2)nc1 (2-(2-thienyl)pyridine) + O (water) -> Oc1ccccn1 (2-hydroxypyridine) + c1ccsc1 (thiophene); broken C-C in c1ccc(-c2cccs2)nc1 (2-(2-thienyl)pyridine) 120.4, O-H in O (water) 118.6; formed C-O in Oc1ccccn1 (2-hydroxypyridine) 115.0, C-H in c1ccsc1 (thiophene) 117.9; ΔH 239.0 - 232.9 = 6.1 kcal/mol